Conformers (calculated, isolated molecules, atoms numbered as in the SMILES, hydrogens last, ±0.4 kJ/mol)

COC(=O)ONCN1CCCC[C@@H](CO)[C@@H]1C(=O)OC

conformer: shape | relative energy (kJ/mol)
- 1: C1-O2-C3-O4 1°; O2-C3-O5-N6 -174°; C3-O5-N6-C7 107°; O5-N6-C7-N8 -60°; N6-C7-N8-C9 -86°; hydrogen bond N6-H···O4 2.05 Å | 0.0
- 2: C1-O2-C3-O4 -1°; O2-C3-O5-N6 174°; C3-O5-N6-C7 90°; O5-N6-C7-N8 -166°; N6-C7-N8-C9 64°; hydrogen bond N6-H···O18 2.17 Å | 5.8
- 3: C1-O2-C3-O4 0°; O2-C3-O5-N6 8°; C3-O5-N6-C7 81°; O5-N6-C7-N8 73°; N6-C7-N8-C9 -145° | 7.4
- 4: C1-O2-C3-O4 3°; O2-C3-O5-N6 1°; C3-O5-N6-C7 171°; O5-N6-C7-N8 -49°; N6-C7-N8-C9 96°; hydrogen bond N6-H···O18 2.17 Å | 9.0
- 5: C1-O2-C3-O4 -1°; O2-C3-O5-N6 175°; C3-O5-N6-C7 96°; O5-N6-C7-N8 171°; N6-C7-N8-C9 -166° | 19.3

COC(=O)ONCN1CCCC[C@@H](CO)[C@H]1C(=O)OC

- 1: C1-O2-C3-O4 0°; O2-C3-O5-N6 -170°; C3-O5-N6-C7 95°; O5-N6-C7-N8 -56°; N6-C7-N8-C9 141°; hydrogen bond N6-H···O4 2.10 Å | 0.0
- 2: C1-O2-C3-O4 -1°; O2-C3-O5-N6 177°; C3-O5-N6-C7 -88°; O5-N6-C7-N8 -80°; N6-C7-N8-C9 74°; hydrogen bond O15-H···O18 2.16 Å | 7.2
- 3: C1-O2-C3-O4 -1°; O2-C3-O5-N6 177°; C3-O5-N6-C7 -87°; O5-N6-C7-N8 -176°; N6-C7-N8-C9 70° | 10.0
- 4: C1-O2-C3-O4 -1°; O2-C3-O5-N6 178°; C3-O5-N6-C7 -87°; O5-N6-C7-N8 -179°; N6-C7-N8-C9 -158°; hydrogen bond O15-H···O18 2.19 Å | 16.5
- 5: C1-O2-C3-O4 1°; O2-C3-O5-N6 -178°; C3-O5-N6-C7 87°; O5-N6-C7-N8 -179°; N6-C7-N8-C9 119° | 17.1

OC(O)/C=C/c1ccncc1

- 1: H12-O1-C2-O3 57°; O1-C2-O3-H14 67°; O1-C2-C4-C5 1°; C4-C5-C6-C7 -171° | 0.0
- 2: H12-O1-C2-O3 57°; O1-C2-O3-H14 67°; O1-C2-C4-C5 2°; C4-C5-C6-C7 172° | 0.0
- 3: H12-O1-C2-O3 59°; O1-C2-O3-H14 62°; O1-C2-C4-C5 -141°; C4-C5-C6-C7 167° | 0.9
- 4: H12-O1-C2-O3 57°; O1-C2-O3-H14 64°; O1-C2-C4-C5 135°; C4-C5-C6-C7 18° | 4.6
- 5: H12-O1-C2-O3 73°; O1-C2-O3-H14 -83°; O1-C2-C4-C5 -136°; C4-C5-C6-C7 8° | 13.9